Heats of reaction, calculated (isolated molecules, 298.15 K, from a machine-learned potential, ±0.03 eV)

reaction	type	reaction enthalpy (eV)	Gibbs energy of reaction (eV)
CN(C)N1CCC(Cl)CC1 + O → CN(C)N1CCC(O)CC1 + Cl	exchange of chlorine for hydroxyl	0.250	0.262
CN(C)N1CCC(F)CC1 + ClCl → CN(C)N1CCC(F)(Cl)CC1 + Cl	chlorination of a saturated carbon	-1.435	-1.397